# Electron affinities of radicals, computed (isolated molecules, 298.15 K, ±0.5 kcal/mol)

radical	anion	electron affinity (kcal/mol)
BrC12CC[N]CC1CC2	BrC12CC[N-]CC1CC2	27.1
[CH2]C(=O)Nc1c[nH]c(CO)n1	[CH2-]C(=O)Nc1c[nH]c(CO)n1	40.8
CC(=O)[N]c1c[nH]c(CO)n1	CC(=O)[N-]c1c[nH]c(CO)n1	58.1
CC(=O)Nc1c[nH]c(C[O])n1	CC(=O)Nc1c[nH]c(C[O-])n1	61.0
C=CO[C](C=CC=O)C(=O)OC	C=CO[C-](C=CC=O)C(=O)OC	61.2
CC(=O)NC1=C[N]C(CO)=N1	CC(=O)Nc1c[n-]c(CO)n1	64.7
O=C[CH]C(=O)NCC(F)(F)F	O=C[CH-]C(=O)NCC(F)(F)F	73.6
O=CCC(=O)[N]CC(F)(F)F	O=CCC(=O)[N-]CC(F)(F)F	85.6